Geometry, calculated (gas phase, Å, at the energy minimum)

39
C10H23BrN3OP
H -0.06 -2.66 -4.11
H 0.26 0.46 -2.13
H 2.53 -0.47 -2.47
H 0.00 2.30 2.21
N 0.78 -0.31 1.13
C 2.22 -0.05 -1.51
H 2.47 -0.58 0.31
P -0.04 -1.85 -1.83
H -2.68 0.12 2.19
H 2.47 1.01 -1.54
C -2.29 1.65 3.49
C 0.20 -1.71 -3.65
H 0.91 -2.18 1.78
H 1.58 2.02 0.42
H -3.16 2.27 3.30
H 0.60 0.25 1.96
H -1.81 -0.53 0.22
O 2.97 -0.71 -0.51
C 0.54 1.87 0.14
C -0.44 2.39 1.21
C 0.18 0.39 -0.03
H 1.38 -3.26 -0.44
H -0.47 -0.95 -4.05
Br -3.27 2.57 0.49
H 0.98 -4.01 -2.00
N -1.95 0.81 2.34
H -2.48 1.00 4.35
H -1.45 2.29 3.73
N 0.22 -1.61 1.31
C 1.29 -3.08 -1.51
H 1.22 -1.46 -3.93
H 2.25 -2.77 -1.90
H -0.70 3.44 1.07
H 0.36 2.38 -0.81
C -1.66 1.46 1.12
C 0.70 -0.20 -1.36
H -0.60 -1.55 1.92
C -1.35 0.44 0.03
H -1.72 0.80 -0.93
SMILES: CN[C@@]1(Br)CC[C@](NN)([C@@H](CO)P(C)C)C1

39
C10H23BrN3OP
H -0.09 -2.92 0.05
H -1.67 3.24 0.90
H -2.54 1.89 3.00
C 2.60 -1.92 -2.41
C 0.79 -0.09 -1.22
N -2.02 1.07 2.73
H -1.13 -0.79 0.51
C -0.61 0.03 0.99
C 0.60 -3.00 -0.79
Br -3.27 0.98 0.08
H 1.17 -3.92 -0.68
P 1.79 -1.61 -0.79
H 3.18 -2.83 -2.34
H 3.30 0.80 -0.15
N 2.68 1.53 0.18
C -0.93 2.45 1.02
N 1.59 0.96 0.92
C 0.42 0.71 0.05
H 3.28 -1.10 -2.64
C -2.63 -0.17 3.19
H 1.89 -2.02 -3.23
C -1.55 1.14 1.45
C -0.32 -0.29 -2.25
H -0.09 -0.36 1.87
H 1.89 0.06 1.28
H 3.20 2.10 0.83
H -3.51 -0.42 2.59
H -1.92 -0.98 3.11
H 1.54 0.54 -1.72
O -1.42 -1.05 -1.81
H -2.08 -0.46 -1.43
H 0.10 -0.81 -3.11
C -0.18 2.10 -0.26
H -0.22 2.73 1.80
H -2.92 -0.06 4.23
H 0.01 -3.05 -1.71
H -0.88 2.05 -1.09
H -0.66 0.68 -2.62
H 0.61 2.80 -0.50
SMILES: CN[C@@]1(Br)CC[C@](NN)([C@H](CO)P(C)C)C1

22
C6H11BO4
H 1.39 -0.24 1.73
H 2.97 2.13 0.53
O -0.76 -2.34 -0.21
B -1.62 -1.70 0.64
C -0.69 0.69 0.28
C 2.23 1.34 0.58
O -2.50 -2.49 1.33
H -0.78 -0.39 -2.22
H 0.89 0.01 -2.70
H 0.25 2.22 -2.34
H -0.90 -3.29 -0.20
O -0.45 1.59 -2.50
H -2.36 0.30 1.42
C 0.03 0.33 -2.09
H 2.82 0.69 2.46
H 0.86 -0.65 -0.38
C 0.45 0.33 -0.63
C -1.58 -0.16 0.81
O 1.48 1.32 -0.55
H -0.77 1.76 0.48
C 2.13 0.54 1.64
H -3.08 -1.99 1.91
SMILES: C=CO[C@@H](/C=C\B(O)O)CO

17
C3H6N2O5S
C 0.84 -0.58 0.41
O -1.80 -0.19 -2.43
H -0.66 -1.77 -0.48
H -1.24 1.35 0.68
O 0.00 1.41 -1.80
O 1.98 1.40 0.69
H 1.17 -1.06 3.32
H -2.53 1.73 -0.50
O 2.86 -0.15 -0.57
H 0.65 -1.30 -1.59
H -2.50 0.13 0.29
S -0.93 0.38 -1.45
C -1.90 0.95 -0.09
N 1.99 0.31 0.16
C 0.02 -0.98 -0.76
O 1.46 -0.60 2.53
N 0.58 -1.03 1.57
SMILES: CS(=O)(=O)C/C(=N/O)[N+](=O)[O-]